Conformers (computed, isolated molecules, atoms numbered as in the SMILES, hydrogens last, ±0.1 kcal/mol)

CN1CCN(CN)CC1

| conformer | shape | relative energy (kcal/mol) |
| --- | --- | --- |
| 1 | C4-N5-C6-N7 -70°; N5-C6-N7-H19 71°; C1 on N2 equatorial; C6 on N5 equatorial | 0.00 |
| 2 | C4-N5-C6-N7 -63°; N5-C6-N7-H19 -60°; C1 on N2 equatorial; C6 on N5 equatorial | 0.25 |
| 3 | C4-N5-C6-N7 170°; N5-C6-N7-H19 -69°; C1 on N2 equatorial; C6 on N5 equatorial | 0.50 |
| 4 | C4-N5-C6-N7 -64°; N5-C6-N7-H19 86°; C1 on N2 equatorial; C6 on N5 equatorial | 1.50 |
| 5 | C4-N5-C6-N7 74°; N5-C6-N7-H19 44°; C1 on N2 equatorial; C6 on N5 axial | 3.19 |

CC[C@@]1(C(=O)O/N=C/[C@@]2(N)CCCCS2)CNSC1

| conformer | shape | relative energy (kcal/mol) |
| --- | --- | --- |
| 1 | C1-C2-C3-C4 58°; C2-C3-C4-O5 -140°; C3-C4-O6-N7 -178°; C4-O6-N7-C8 -168°; N7-C8-C9-N10 18°; C8 on C9 equatorial; N10 on C9 axial | 0.00 |
| 2 | C1-C2-C3-C4 -55°; C2-C3-C4-O5 113°; C3-C4-O6-N7 173°; C4-O6-N7-C8 162°; N7-C8-C9-N10 -3°; C8 on C9 equatorial; N10 on C9 axial | 0.22 |
| 3 | C1-C2-C3-C4 54°; C2-C3-C4-O5 84°; C3-C4-O6-N7 177°; C4-O6-N7-C8 -171°; N7-C8-C9-N10 17°; C8 on C9 equatorial; N10 on C9 axial | 1.92 |
| 4 | C1-C2-C3-C4 -60°; C2-C3-C4-O5 -73°; C3-C4-O6-N7 -177°; C4-O6-N7-C8 178°; N7-C8-C9-N10 -122°; C8 on C9 axial; N10 on C9 equatorial | 2.26 |
| 5 | C1-C2-C3-C4 -70°; C2-C3-C4-O5 -16°; C3-C4-O6-N7 172°; C4-O6-N7-C8 168°; N7-C8-C9-N10 6° | 5.61 |

CC[C@@]1(C(=O)O/N=C/[C@]2(N)CCCCS2)CNSC1

| conformer | shape | relative energy (kcal/mol) |
| --- | --- | --- |
| 1 | C1-C2-C3-C4 -171°; C2-C3-C4-O5 124°; C3-C4-O6-N7 179°; C4-O6-N7-C8 177°; N7-C8-C9-N10 -15°; C8 on C9 equatorial; N10 on C9 axial | 0.00 |
| 2 | C1-C2-C3-C4 53°; C2-C3-C4-O5 78°; C3-C4-O6-N7 175°; C4-O6-N7-C8 -178°; N7-C8-C9-N10 132°; C8 on C9 axial; N10 on C9 equatorial | 0.01 |
| 3 | C1-C2-C3-C4 54°; C2-C3-C4-O5 77°; C3-C4-O6-N7 179°; C4-O6-N7-C8 -171°; N7-C8-C9-N10 117°; C8 on C9 equatorial; N10 on C9 axial | 0.61 |
| 4 | C1-C2-C3-C4 -54°; C2-C3-C4-O5 117°; C3-C4-O6-N7 178°; C4-O6-N7-C8 176°; N7-C8-C9-N10 142° | 3.11 |
| 5 | C1-C2-C3-C4 -175°; C2-C3-C4-O5 -106°; C3-C4-O6-N7 -179°; C4-O6-N7-C8 176°; N7-C8-C9-N10 0°; C8 on C9 equatorial; N10 on C9 axial | 3.95 |